# Conformers (calculated, isolated molecules, atoms numbered as in the SMILES, hydrogens last, ±0.4 kJ/mol)

## O=C(Nc1cccnc1)[C@@H]1CS[C@@H]2CCC[C@@H]21

conformer: shape | relative energy (kJ/mol)
- 1: O1-C2-N3-C4 -1°; C2-N3-C4-C5 5°; O1-C2-C10-C11 -139° | 0.0
- 2: O1-C2-N3-C4 3°; C2-N3-C4-C5 -8°; O1-C2-C10-C11 10° | 0.1
- 3: O1-C2-N3-C4 4°; C2-N3-C4-C5 -9°; O1-C2-C10-C11 18° | 1.7
- 4: O1-C2-N3-C4 0°; C2-N3-C4-C5 -3°; O1-C2-C10-C11 170° | 3.3
- 5: O1-C2-N3-C4 -2°; C2-N3-C4-C5 -174°; O1-C2-C10-C11 -139° | 5.0

## O=C(Nc1cccnc1)[C@@H]1CS[C@@H]2CCC[C@H]21

- 1: O1-C2-N3-C4 2°; C2-N3-C4-C5 -1°; O1-C2-C10-C11 45° | 0.0
- 2: O1-C2-N3-C4 1°; C2-N3-C4-C5 -3°; O1-C2-C10-C11 49° | 0.0
- 3: O1-C2-N3-C4 1°; C2-N3-C4-C5 -176°; O1-C2-C10-C11 47° | 5.9
- 4: O1-C2-N3-C4 0°; C2-N3-C4-C5 -1°; O1-C2-C10-C11 -118° | 6.2
- 5: O1-C2-N3-C4 0°; C2-N3-C4-C5 179°; O1-C2-C10-C11 -118° | 11.9

## O=C(Nc1cccnc1)[C@@H]1CS[C@H]2CCC[C@@H]21

- 1: O1-C2-N3-C4 -2°; C2-N3-C4-C5 9°; O1-C2-C10-C11 -154° | 0.0
- 2: O1-C2-N3-C4 -2°; C2-N3-C4-C5 -172°; O1-C2-C10-C11 -155° | 4.9
- 3: O1-C2-N3-C4 4°; C2-N3-C4-C5 -7°; O1-C2-C10-C11 36° | 6.8
- 4: O1-C2-N3-C4 7°; C2-N3-C4-C5 -14°; O1-C2-C10-C11 33° | 7.0
- 5: O1-C2-N3-C4 6°; C2-N3-C4-C5 169°; O1-C2-C10-C11 35° | 12.8

## O=C(Nc1cccnc1)[C@@H]1CS[C@H]2CCC[C@H]21

- 1: O1-C2-N3-C4 -2°; C2-N3-C4-C5 9°; O1-C2-C10-C11 -146° | 0.0
- 2: O1-C2-N3-C4 -2°; C2-N3-C4-C5 7°; O1-C2-C10-C11 -143° | 2.9
- 3: O1-C2-N3-C4 0°; C2-N3-C4-C5 -2°; O1-C2-C10-C11 59° | 5.3
- 4: O1-C2-N3-C4 0°; C2-N3-C4-C5 -1°; O1-C2-C10-C11 58° | 9.8
- 5: O1-C2-N3-C4 0°; C2-N3-C4-C5 -1°; O1-C2-C10-C11 62° | 9.9